Geometry and vibrations, calculated (isolated molecules, Å, at the energy minimum)

Cc1c[nH]cc1NC(=O)[C@@H]1C[C@H]([Si](C)(C)C)[C@H]1C(=O)NCCO, C16H27N3O3Si:

50
Cc1c[nH]cc1NC(=O)[C@@H]1C[C@H]([Si](C)(C)C)[C@H]1C(=O)NCCO C16H27N3O3Si
C 1.251 4.705 1.044
O -1.689 -3.159 -3.339
H -0.955 -4.371 0.426
H 0.645 2.012 -0.891
C 2.881 5.253 -0.404
H -1.614 0.423 2.418
H -2.509 -3.088 -3.828
C 2.669 3.338 -2.111
H 2.458 6.413 1.307
Si -1.002 -2.509 2.084
C 0.186 -0.587 -1.211
C -2.578 -3.009 2.952
H 0.673 -3.737 0.706
C -1.174 0.951 0.363
C -1.418 -1.151 0.860
H 0.867 -3.266 -2.959
H 1.212 -1.569 -3.346
C 0.458 -2.257 -2.973
N 0.135 -1.872 -1.615
H 1.840 3.305 -2.821
H 3.518 3.799 -2.611
C -0.493 2.238 0.767
N 2.241 5.611 0.751
H -1.757 1.116 -0.545
H 1.185 -1.597 2.840
C 1.277 3.759 0.046
H -0.370 -2.528 -1.046
C -1.986 0.191 1.421
H 2.933 2.304 -1.883
O -0.786 2.842 1.789
H 0.621 4.788 1.907
H -0.078 -4.800 1.888
C 2.307 4.099 -0.878
C -0.762 -2.218 -3.865
C -0.274 -3.986 1.189
H -3.024 -2.157 3.468
H -2.097 -1.523 0.084
H -0.476 -2.478 -4.887
C -0.294 -0.308 0.187
N 0.466 2.629 -0.105
H -3.065 0.317 1.407
H -2.393 -3.787 3.693
C 0.241 -1.862 3.319
O 0.619 0.316 -1.924
H -0.129 -0.977 3.838
H 0.587 -0.236 0.833
H 3.689 5.840 -0.804
H 0.458 -2.621 4.073
H -1.181 -1.209 -3.859
H -3.313 -3.392 2.243

Vibrational wavenumbers, cm⁻¹: 11, 19, 23, 28, 39, 48, 57, 75, 81, 88, 115, 123, 139, 147, 151, 161, 166, 186, 195, 208, 210, 220, 241, 243, 249, 257, 289, 299, 315, 332, 357, 387, 423, 428, 458, 481, 516, 535, 608, 623, 629, 637, 651, 676, 677, 698, 704, 724, 732, 750, 756, 761, 768, 775, 794, 832, 852, 861, 862, 885, 898, 919, 927, 950, 974, 1002, 1013, 1024, 1062, 1064, 1077, 1092, 1102, 1109, 1114, 1131, 1145, 1153, 1206, 1225, 1231, 1241, 1245, 1257, 1264, 1268, 1283, 1286, 1290, 1296, 1298, 1332, 1353, 1358, 1387, 1406, 1416, 1429, 1454, 1460, 1460, 1464, 1471, 1472, 1475, 1480, 1485, 1492, 1502, 1506, 1523, 1560, 1574, 1632, 1648, 1697, 1732, 3014, 3017, 3021, 3026, 3027, 3029, 3038, 3060, 3064, 3072, 3081, 3087, 3097, 3104, 3108, 3110, 3111, 3113, 3119, 3135, 3141, 3261, 3311, 3462, 3645, 3709, 3865
Zero-point energy: 1102.3 kJ/mol
Entropy at 298.15 K (vibrations below 60 cm^-1 counted as 60): 749.0 J/(mol K)
Rotational constants (GHz): 0.308, 0.139, 0.107

Cc1c[nH]cc1NC(=O)Nc1cc(C#N)cnc1N, C12H12N6O:

31
Cc1c[nH]cc1NC(=O)Nc1cc(C#N)cnc1N C12H12N6O
C 1.574 -1.206 -1.596
N -2.839 -1.162 5.178
C -2.678 -0.585 4.186
H 2.171 1.448 -2.649
C -2.158 1.523 0.624
H 0.146 -1.039 -3.131
C -1.640 -0.401 1.962
H 0.305 -0.626 0.241
C -2.473 0.117 2.959
O -1.756 -0.009 -2.050
N -1.992 2.288 -0.493
C 2.091 -2.425 -1.218
C 2.409 1.260 -1.602
C -1.460 0.298 0.788
H 3.328 1.791 -1.365
H -3.736 1.779 3.467
H 1.660 -3.409 -1.259
N 0.288 -0.990 -2.137
C -0.734 -0.361 -1.478
C 3.643 -0.859 -0.817
H -1.922 1.760 -1.355
H 3.974 -2.908 -0.415
N 3.351 -2.199 -0.752
N -2.951 2.013 1.582
C 2.558 -0.202 -1.341
H 4.596 -0.480 -0.493
C -3.096 1.336 2.716
N -0.506 -0.165 -0.141
H -1.127 -1.341 2.114
H -2.631 3.066 -0.520
H 1.604 1.690 -1.005

Vibrational wavenumbers, cm⁻¹: 20, 29, 47, 74, 87, 104, 113, 129, 168, 215, 235, 256, 284, 306, 327, 406, 423, 430, 434, 456, 473, 491, 496, 519, 536, 554, 573, 609, 645, 652, 675, 681, 704, 746, 769, 777, 793, 807, 819, 856, 905, 923, 953, 979, 1005, 1056, 1069, 1082, 1099, 1133, 1191, 1212, 1262, 1278, 1311, 1323, 1334, 1349, 1362, 1400, 1427, 1441, 1446, 1488, 1491, 1507, 1516, 1570, 1585, 1612, 1630, 1634, 1674, 1754, 2276, 3038, 3100, 3128, 3188, 3192, 3265, 3273, 3483, 3588, 3629, 3643, 3692
Zero-point energy: 629.3 kJ/mol
Entropy at 298.15 K (vibrations below 60 cm^-1 counted as 60): 555.6 J/(mol K)
Rotational constants (GHz): 0.618, 0.217, 0.184